Bond lengths and angles, calculated (gas phase, atoms numbered as in the SMILES, hydrogens last)

Cc1cc(CC(C)(C)CO[C@H]2CC[C@H]3OCN[C@H]3O2)co1:

bond	length (Å)
C1-C2	1.482
C2:C3	1.357
C3:C4	1.440
C4-C5	1.495
C5-C6	1.542
C6-C7	1.527
C6-C8	1.526
C6-C9	1.520
C9-O10	1.424
O10-C11	1.380
C11-C12	1.508
C12-C13	1.522
C13-C14	1.516
C14-O15	1.423
O15-C16	1.437
C16-N17	1.451
N17-C18	1.446
C18-O19	1.409
C4:C20	1.356
C20:O21	1.365
O21:C2	1.362
O19-C11	1.420
C18-C14	1.533

angle	value (degrees)
C1-C2-C3	133.6
C1-C2-O21	116.5
C3-C2-O21	109.9
C2-C3-C4	107.1
C3-C4-C5	128.7
C3-C4-C20	105.0
C5-C4-C20	126.3
C4-C5-C6	115.3
C5-C6-C7	108.3
C5-C6-C8	111.1
C5-C6-C9	110.5
C7-C6-C8	109.5
C7-C6-C9	110.0
C8-C6-C9	107.4

Cc1cc(CC(C)(C)CO[C@H]2CC[C@H]3OCN[C@@H]3O2)co1:

bond	length (Å)
C1-C2	1.482
C2:C3	1.356
C3:C4	1.440
C4-C5	1.494
C5-C6	1.542
C6-C7	1.525
C6-C8	1.527
C6-C9	1.521
C9-O10	1.422
O10-C11	1.402
C11-C12	1.529
C12-C13	1.538
C13-C14	1.502
C14-O15	1.414
O15-C16	1.427
C16-N17	1.473
N17-C18	1.444
C18-O19	1.418
C4:C20	1.355
C20:O21	1.365
O21:C2	1.363
O19-C11	1.421
C18-C14	1.513

angle	value (degrees)
C1-C2-C3	133.5
C1-C2-O21	116.6
C3-C2-O21	109.9
C2-C3-C4	107.0
C3-C4-C5	127.5
C3-C4-C20	105.0
C5-C4-C20	127.4
C4-C5-C6	115.5
C5-C6-C7	110.5
C5-C6-C8	108.2
C5-C6-C9	111.3
C7-C6-C8	109.8
C7-C6-C9	107.5
C8-C6-C9	109.6

COC(=O)c1c(S(N)(=O)=O)ccnc1/C=N/O:

bond	length (Å)
C1-O2	1.435
O2-C3	1.321
C3=O4	1.209
C3-C5	1.499
C5:C6	1.395
C6-S7	1.784
S7-N8	1.620
S7=O9	1.424
S7=O10	1.423
C6:C11	1.386
C11:C12	1.389
C12:N13	1.330
N13:C14	1.340
C14-C15	1.468
C15=N16	1.275
N16-O17	1.389
C14:C5	1.402

angle	value (degrees)
C1-O2-C3	114.3
O2-C3-O4	125.0
O2-C3-C5	111.7
O4-C3-C5	123.2
C3-C5-C6	120.1
C3-C5-C14	122.5
C6-C5-C14	117.4
C5-C6-S7	121.4
C5-C6-C11	120.0
S7-C6-C11	118.6
C6-S7-N8	106.4
C6-S7-O9	106.7
C6-S7-O10	106.0
N8-S7-O9	107.0

CS[C@H]1C=CCC[C@H]1Cl:

bond	length (Å)
C1-S2	1.803
S2-C3	1.821
C3-C4	1.503
C4=C5	1.335
C5-C6	1.500
C6-C7	1.527
C7-C8	1.514
C8-Cl9	1.791
C8-C3	1.526

angle	value (degrees)
C1-S2-C3	102.0
S2-C3-C4	106.7
S2-C3-C8	115.3
C4-C3-C8	108.8
C3-C4-C5	123.3
C4-C5-C6	123.8
C5-C6-C7	112.2
C6-C7-C8	109.2
C7-C8-Cl9	110.6
C7-C8-C3	111.3
Cl9-C8-C3	111.9

N[C@H](CCO)N(C(=O)c1nc[nH]n1)c1noc2ccccc12:

bond	length (Å)
N1-C2	1.433
C2-C3	1.521
C3-C4	1.520
C4-O5	1.416
C2-N6	1.510
N6-C7	1.373
C7=O8	1.215
C7-C9	1.493
C9:N10	1.360
N10:C11	1.316
C11:N12	1.345
N12:N13	1.345
N6-C14	1.393
C14:N15	1.306
N15:O16	1.396
O16:C17	1.352
C17:C18	1.391
C18:C19	1.384
C19:C20	1.408
C20:C21	1.383
C21:C22	1.400
N13:C9	1.323
C22:C14	1.437
C22:C17	1.387

angle	value (degrees)
N1-C2-C3	111.0
N1-C2-N6	113.8
C3-C2-N6	110.5
C2-C3-C4	113.7
C3-C4-O5	112.5
C2-N6-C7	119.0
C2-N6-C14	118.6
C7-N6-C14	122.4
N6-C7-O8	122.8
N6-C7-C9	117.0
O8-C7-C9	120.1
C7-C9-N10	122.7
C7-C9-N13	121.9
N10-C9-N13	115.3

O=C(c1cn[nH]n1)[C@H]1CCNc2nnc(C(F)(F)F)cc21:

bond	length (Å)
O1=C2	1.213
C2-C3	1.476
C3:C4	1.404
C4:N5	1.328
N5:N6	1.326
N6:N7	1.315
C2-C8	1.527
C8-C9	1.529
C9-C10	1.522
C10-N11	1.449
N11-C12	1.356
C12:N13	1.345
N13:N14	1.318
N14:C15	1.326
C15-C16	1.504
C16-F17	1.343
C16-F18	1.333
C16-F19	1.334
C15:C20	1.393
C20:C21	1.375
N7:C3	1.338
C21-C8	1.514
C21:C12	1.412

angle	value (degrees)
O1-C2-C3	119.4
O1-C2-C8	122.8
C3-C2-C8	117.9
C2-C3-C4	128.1
C2-C3-N7	123.5
C4-C3-N7	108.4
C3-C4-N5	108.6
C4-N5-N6	103.1
N5-N6-N7	116.8
N6-N7-C3	103.1
C2-C8-C9	111.7
C2-C8-C21	109.2
C9-C8-C21	110.8
C8-C9-C10	112.4